# Electron affinities of radicals (computed, gas phase, 298.15 K, machine-learned potential, ±2 kJ/mol)

radical,anion,electron affinity (kJ/mol)
NC[CH]C(=O)Nc1cccc(C=O)c1,NC[CH-]C(=O)Nc1cccc(C=O)c1,204
NCCC(=O)[N]c1cccc(C=O)c1,NCCC(=O)[N-]c1cccc(C=O)c1,306
[NH]C(O)CC(F)(F)F,[NH-]C(O)CC(F)(F)F,176
NC([O])CC(F)(F)F,NC([O-])CC(F)(F)F,247